Relaxed molecules, calculated positions (Å). Atoms in the order of the SMILES, hydrogens last

C=C(/C=C/c1ccc(N)cc1)CCO:

C1: at (0.947, -3.367, 1.544)
C2: at (0.963, -2.021, 1.516)
C3: at (0.095, -1.307, 0.585)
C4: at (0.001, 0.030, 0.475)
C5: at (-0.862, 0.772, -0.441)
C6: at (-0.786, 2.166, -0.467)
C7: at (-1.570, 2.926, -1.322)
C8: at (-2.469, 2.306, -2.188)
N9: at (-3.306, 3.058, -3.012)
C10: at (-2.562, 0.910, -2.167)
C11: at (-1.775, 0.161, -1.311)
C12: at (1.916, -1.254, 2.391)
C13: at (3.159, -0.821, 1.617)
O14: at (3.909, -1.931, 1.157)
H15: at (0.295, -3.931, 0.889)
H16: at (1.570, -3.920, 2.232)
H17: at (-0.513, -1.939, -0.053)
H18: at (0.620, 0.650, 1.114)
H19: at (-0.090, 2.667, 0.195)
H20: at (-1.488, 4.006, -1.318)
H21: at (-3.627, 2.574, -3.834)
H22: at (-2.957, 3.975, -3.236)
H23: at (-3.263, 0.413, -2.826)
H24: at (-1.875, -0.915, -1.323)
H25: at (1.431, -0.373, 2.815)
H26: at (2.233, -1.886, 3.220)
H27: at (3.825, -0.259, 2.269)
H28: at (2.877, -0.176, 0.779)
H29: at (3.300, -2.514, 0.695)

C=CCC(=N)OCO:

C1: at (1.469, 0.260, -2.655)
C2: at (0.299, 0.435, -2.043)
C3: at (-0.290, -0.540, -1.075)
C4: at (-0.287, -0.038, 0.346)
N5: at (0.405, 0.910, 0.837)
O6: at (-1.117, -0.763, 1.112)
C7: at (-1.190, -0.345, 2.484)
O8: at (-0.005, -0.536, 3.163)
H9: at (2.062, -0.628, -2.482)
H10: at (1.859, 0.993, -3.345)
H11: at (-0.274, 1.336, -2.235)
H12: at (0.266, -1.479, -1.090)
H13: at (-1.320, -0.781, -1.338)
H14: at (0.967, 1.340, 0.110)
H15: at (-1.502, 0.700, 2.487)
H16: at (-1.943, -0.987, 2.927)
H17: at (0.602, 0.123, 2.802)

CC(=O)O[C@H](F)Cc1ccco1:

C1: at (2.196, -1.191, -2.181)
C2: at (1.076, -0.201, -2.131)
O3: at (0.277, 0.014, -2.997)
O4: at (1.079, 0.449, -0.929)
C5: at (0.116, 1.453, -0.765)
F6: at (0.632, 2.620, -1.275)
C7: at (-0.130, 1.634, 0.715)
C8: at (-0.807, 0.459, 1.316)
C9: at (-0.424, -0.487, 2.208)
C10: at (-1.545, -1.367, 2.370)
C11: at (-2.516, -0.888, 1.558)
O12: at (-2.087, 0.227, 0.906)
H13: at (3.143, -0.664, -2.083)
H14: at (2.163, -1.728, -3.122)
H15: at (2.113, -1.883, -1.346)
H16: at (-0.778, 1.214, -1.333)
H17: at (0.828, 1.793, 1.206)
H18: at (-0.737, 2.530, 0.842)
H19: at (0.533, -0.547, 2.693)
H20: at (-1.614, -2.232, 3.005)
H21: at (-3.520, -1.201, 1.341)

NCCN(C=O)Cc1ccc(C(F)(F)F)cc1:

N1: at (3.872, 1.450, 1.422)
C2: at (3.336, 0.424, 0.538)
C3: at (2.007, -0.070, 1.085)
N4: at (1.011, 0.982, 1.153)
C5: at (0.584, 1.481, 2.340)
O6: at (-0.306, 2.301, 2.471)
C7: at (0.354, 1.406, -0.073)
C8: at (-0.690, 0.416, -0.526)
C9: at (-1.857, 0.252, 0.223)
C10: at (-2.817, -0.669, -0.171)
C11: at (-2.616, -1.429, -1.320)
C12: at (-3.631, -2.459, -1.719)
F13: at (-3.365, -3.652, -1.166)
F14: at (-3.660, -2.646, -3.043)
F15: at (-4.866, -2.122, -1.335)
C16: at (-1.461, -1.275, -2.073)
C17: at (-0.502, -0.350, -1.672)
H18: at (3.290, 2.277, 1.391)
H19: at (4.796, 1.731, 1.128)
H20: at (4.029, -0.417, 0.522)
H21: at (3.209, 0.753, -0.500)
H22: at (1.621, -0.886, 0.470)
H23: at (2.163, -0.449, 2.095)
H24: at (1.141, 1.067, 3.192)
H25: at (1.107, 1.533, -0.852)
H26: at (-0.103, 2.371, 0.131)
H27: at (-2.006, 0.852, 1.110)
H28: at (-3.724, -0.790, 0.403)
H29: at (-1.313, -1.864, -2.966)
H30: at (0.397, -0.222, -2.261)